## Calculated enthalpies of homolysis (gas phase, 298.15 K, some bonds left out, machine-learned potential, ±2 kJ/mol)

### COC(=O)c1coc(C(F)(F)F)n1

| bond | radicals formed | enthalpy of homolysis (kJ/mol) |
| --- | --- | --- |
| C-O | [CH3] (methyl radical) + [O]C(=O)c1coc(C(F)(F)F)n1 | 376.8 |
| C-O | C[O] (methoxy radical) + O=[C]c1coc(C(F)(F)F)n1 | 424.7 |
| C-C | CO[C]=O + FC(F)(F)c1n[c]co1 | 468.8 |
| C-C | COC(=O)c1co[c]n1 + F[C](F)F | 463.4 |
| C-F | COC(=O)c1coc([C](F)F)n1 + [F] (fluorine atom) | 494.4 |
| C-H | [CH2]OC(=O)c1coc(C(F)(F)F)n1 + [H] (hydrogen atom) | 416.8 |
| C-H | COC(=O)c1[c]oc(C(F)(F)F)n1 + [H] (hydrogen atom) | 515.7 |

### CC(C)(C)CC=Cc1cccc([N+](=O)[O-])c1

| bond | radicals formed | enthalpy of homolysis (kJ/mol) |
| --- | --- | --- |
| C-C | [CH3] (methyl radical) + C[C](C)CC=Cc1cccc([N+](=O)[O-])c1 | 366.4 |
| C-C | C[C](C)C (tert-butyl radical) + [CH2]C=Cc1cccc([N+](=O)[O-])c1 | 286.6 |
| C-C | [CH2]C(C)(C)C + [CH]=Cc1cccc([N+](=O)[O-])c1 | 427.4 |
| C-C | [CH]=CCC(C)(C)C + O=[N+]([O-])c1c[c]ccc1 | 494.0 |
| C-H | [CH2]C(C)(C)CC=Cc1cccc([N+](=O)[O-])c1 + [H] (hydrogen atom) | 427.2 |
| C-H | CC(C)(C)[CH]C=Cc1cccc([N+](=O)[O-])c1 + [H] (hydrogen atom) | 353.2 |
| C-H | CC(C)(C)C[C]=Cc1cccc([N+](=O)[O-])c1 + [H] (hydrogen atom) | 448.4 |
| C-H | CC(C)(C)CC=[C]c1cccc([N+](=O)[O-])c1 + [H] (hydrogen atom) | 436.9 |
| C-H | CC(C)(C)CC=Cc1[c]ccc([N+](=O)[O-])c1 + [H] (hydrogen atom) | 471.5 |
| C-H | CC(C)(C)CC=Cc1c[c]cc([N+](=O)[O-])c1 + [H] (hydrogen atom) | 474.4 |
| C-H | CC(C)(C)CC=Cc1cc[c]c([N+](=O)[O-])c1 + [H] (hydrogen atom) | 484.8 |
| C-H | CC(C)(C)CC=Cc1[c]c([N+](=O)[O-])ccc1 + [H] (hydrogen atom) | 479.8 |
| C-N | CC(C)(C)CC=Cc1c[c]ccc1 + O=[N+][O-] | 308.7 |

### CP(C)C1(NS(=O)(=O)c2ccnnn2)CCCCC1

| bond | radicals formed | enthalpy of homolysis (kJ/mol) |
| --- | --- | --- |
| C-P | [CH3] (methyl radical) + C[P]C1(NS(=O)(=O)c2ccnnn2)CCCCC1 | 310.7 |
| C-P | C[P]C + O=S(=O)(N[C]1CCCCC1)c1ccnnn1 | 269.4 |
| C-N | CP(C)[C]1CCCCC1 + [NH]S(=O)(=O)c1ccnnn1 | 359.3 |
| N-S | CP(C)C1([NH])CCCCC1 + O=[S](=O)c1ccnnn1 | 305.4 |
| C-S | CP(C)C1(N[S](=O)=O)CCCCC1 + [c]1ccnnn1 | 318.4 |
| C-H | [CH2]P(C)C1(NS(=O)(=O)c2ccnnn2)CCCCC1 + [H] (hydrogen atom) | 405.6 |
| N-H | CP(C)C1([N]S(=O)(=O)c2ccnnn2)CCCCC1 + [H] (hydrogen atom) | 401.5 |
| C-H | CP(C)C1(NS(=O)(=O)c2[c]cnnn2)CCCCC1 + [H] (hydrogen atom) | 476.4 |
| C-H | CP(C)C1(NS(=O)(=O)c2c[c]nnn2)CCCCC1 + [H] (hydrogen atom) | 452.6 |
| C-H | CP(C)C1(NS(=O)(=O)c2ccnnn2)[CH]CCCC1 + [H] (hydrogen atom) | 403.5 |
| C-H | CP(C)C1(NS(=O)(=O)c2ccnnn2)C[CH]CCC1 + [H] (hydrogen atom) | 412.6 |
| C-H | CP(C)C1(NS(=O)(=O)c2ccnnn2)CC[CH]CC1 + [H] (hydrogen atom) | 414.8 |

### CSc1cccc(C(=O)OCS)c1

| bond | radicals formed | enthalpy of homolysis (kJ/mol) |
| --- | --- | --- |
| C-S | [CH3] (methyl radical) + O=C(OCS)c1cccc([S])c1 | 285.8 |
| C-S | C[S] + O=C(OCS)c1c[c]ccc1 | 362.8 |
| C-C | CSc1c[c]ccc1 + O=[C]OCS | 453.4 |
| C-O | CSc1cccc([C]=O)c1 + [O]CS | 416.5 |
| C-O | CSc1cccc(C([O])=O)c1 + [CH2]S | 347.5 |
| C-S | [CH2]OC(=O)c1cccc(SC)c1 + [SH] (sulfanyl radical) | 310.0 |
| C-H | [CH2]Sc1cccc(C(=O)OCS)c1 + [H] (hydrogen atom) | 394.3 |
| C-H | CSc1[c]ccc(C(=O)OCS)c1 + [H] (hydrogen atom) | 470.9 |
| C-H | CSc1c[c]cc(C(=O)OCS)c1 + [H] (hydrogen atom) | 472.8 |
| C-H | CSc1cc[c]c(C(=O)OCS)c1 + [H] (hydrogen atom) | 483.2 |
| C-H | CSc1cccc(C(=O)O[CH]S)c1 + [H] (hydrogen atom) | 405.8 |
| S-H | CSc1cccc(C(=O)OC[S])c1 + [H] (hydrogen atom) | 367.7 |
| C-H | CSc1[c]c(C(=O)OCS)ccc1 + [H] (hydrogen atom) | 473.1 |

### C#CCC(C)CSC

| bond | radicals formed | enthalpy of homolysis (kJ/mol) |
| --- | --- | --- |
| C-C | [C]#C + [CH2]C(C)CSC | 527.9 |
| C-C | C#C[CH2] + C[CH]CSC | 321.0 |
| C-C | C#CC[CH]CSC + [CH3] (methyl radical) | 371.7 |
| C-C | C#CC[CH]C + [CH2]SC | 342.9 |
| C-S | C#CCC([CH2])C + C[S] | 307.6 |
| C-S | C#CCC(C)C[S] + [CH3] (methyl radical) | 305.6 |
| C-H | [C]#CCC(C)CSC + [H] (hydrogen atom) | 556.6 |
| C-H | C#C[CH]C(C)CSC + [H] (hydrogen atom) | 375.2 |
| C-H | C#CC[C](C)CSC + [H] (hydrogen atom) | 404.4 |
| C-H | C#CCC([CH2])CSC + [H] (hydrogen atom) | 426.6 |
| C-H | C#CCC(C)[CH]SC + [H] (hydrogen atom) | 390.8 |
| C-H | C#CCC(C)CS[CH2] + [H] (hydrogen atom) | 389.5 |

### NCCC=NC[N+](=O)[O-]

| bond | radicals formed | enthalpy of homolysis (kJ/mol) |
| --- | --- | --- |
| C-N | [NH2] (amino radical) + [CH2]CC=NC[N+](=O)[O-] | 366.1 |
| C-C | [CH2]N + [CH2]C=NC[N+](=O)[O-] | 307.4 |
| C-C | [CH2]CN + [CH]=NC[N+](=O)[O-] | 394.4 |
| C-N | [N]=CCCN + [CH2][N+](=O)[O-] | 310.4 |
| N-H | [NH]CCC=NC[N+](=O)[O-] + [H] (hydrogen atom) | 422.5 |
| C-H | N[CH]CC=NC[N+](=O)[O-] + [H] (hydrogen atom) | 388.3 |
| C-H | NC[CH]C=NC[N+](=O)[O-] + [H] (hydrogen atom) | 376.7 |
| C-H | NCC[C]=NC[N+](=O)[O-] + [H] (hydrogen atom) | 409.8 |
| C-H | NCCC=N[CH][N+](=O)[O-] + [H] (hydrogen atom) | 366.0 |
| C-N | [CH2]N=CCCN + O=[N+][O-] | 202.5 |

### Oc1ccc(-c2ccccc2)cc1

| bond | radicals formed | enthalpy of homolysis (kJ/mol) |
| --- | --- | --- |
| C-O | [OH] (hydroxyl radical) + [c]1ccc(-c2ccccc2)cc1 | 466.9 |
| C-C | Oc1cc[c]cc1 + [c]1ccccc1 (phenyl radical) | 496.9 |
| O-H | [O]c1ccc(-c2ccccc2)cc1 + [H] (hydrogen atom) | 357.8 |
| C-H | Oc1[c]cc(-c2ccccc2)cc1 + [H] (hydrogen atom) | 480.0 |
| C-H | Oc1c[c]c(-c2ccccc2)cc1 + [H] (hydrogen atom) | 470.9 |
| C-H | Oc1ccc(-c2[c]cccc2)cc1 + [H] (hydrogen atom) | 470.3 |
| C-H | Oc1ccc(-c2c[c]ccc2)cc1 + [H] (hydrogen atom) | 470.9 |
| C-H | Oc1ccc(-c2cc[c]cc2)cc1 + [H] (hydrogen atom) | 472.7 |

### CC(=O)NCC(=S)OCC(F)F

| bond | radicals formed | enthalpy of homolysis (kJ/mol) |
| --- | --- | --- |
| C-C | [CH3] (methyl radical) + O=[C]NCC(=S)OCC(F)F | 374.2 |
| C-N | C[C]=O (acetyl radical) + [NH]CC(=S)OCC(F)F | 403.2 |
| C-N | CC([NH])=O + [CH2]C(=S)OCC(F)F | 355.8 |
| C-C | [CH2]NC(C)=O + FC(F)CO[C]=S | 353.4 |
| C-O | CC(=O)NC[C]=S + [O]CC(F)F | 400.3 |
| C-O | CC(=O)NCC([O])=S + [CH2]C(F)F | 265.8 |
| C-C | [CH2]OC(=S)CNC(C)=O + F[CH]F | 384.4 |
| C-F | CC(=O)NCC(=S)OC[CH]F + [F] (fluorine atom) | 498.6 |
| C-H | [CH2]C(=O)NCC(=S)OCC(F)F + [H] (hydrogen atom) | 412.1 |
| N-H | CC(=O)[N]CC(=S)OCC(F)F + [H] (hydrogen atom) | 456.5 |
| C-H | CC(=O)NCC(=S)O[CH]C(F)F + [H] (hydrogen atom) | 418.1 |
| C-H | CC(=O)NCC(=S)OC[C](F)F + [H] (hydrogen atom) | 427.6 |